**Enthalpies of isomers, calculated (isolated molecules, 298.15 K)**

C10H15FO (±0.9 kJ/mol)

isomer,enthalpy above the lowest of these (kJ/mol)
C=C[C@@H](CF)OC/C=C\C(=C)C,18
C=C[C@@H](CF)OC/C=C/C(=C)C,0

C11H12BNO4 (±3 kJ/mol)

isomer,enthalpy above the lowest of these (kJ/mol)
C#Cc1ccc([C@@H](N)C(=O)OC)c(B(O)O)c1,259
O=C1NC(=O)[C@@H](B(O)O)[C@@H]1Cc1ccccc1,0

C12H14O3 (±1 kJ/mol)

isomer,enthalpy above the lowest of these (kJ/mol)
C=C[C@H](C[C@H](C=C)C(=O)O)c1ccco1,1
C=C[C@@H](C[C@H](C=C)c1ccco1)C(=O)O,0